Distorted molecules, calculated positions (Å), displacements from the relaxed shape (Å), forces (eV/Å, ±0.009) and work on the way back, half of force times distance (eV). Atoms in the order of the SMILES, hydrogens last

## CC(=O)NCC(O)(O)CO

Positions:
C1 2.691 1.803 -0.691
C2 1.859 0.638 -0.478
O3 2.209 -0.440 0.064
N4 0.601 0.740 -0.942
C5 -0.403 -0.314 -0.834
C6 -0.851 -0.677 0.570
O7 -1.096 0.568 1.282
O8 0.082 -1.455 1.250
C9 -2.138 -1.526 0.582
O10 -3.210 -0.810 0.009
H11 3.238 2.056 0.311
H12 2.162 2.688 -1.066
H13 3.516 1.483 -1.431
H14 0.244 1.717 -1.115
H15 -1.207 -0.045 -1.413
H16 0.062 -1.221 -1.361
H17 -0.939 0.375 2.178
H18 0.921 -1.209 0.931
H19 -2.363 -1.915 1.610
H20 -2.017 -2.389 -0.140
H21 -3.242 0.110 0.567

Displacements:
C1 -0.046 0.014 -0.014
C2 0.024 0.037 0.006
O3 -0.045 0.005 0.059
N4 0.040 0.001 -0.045
C5 0.005 0.020 -0.011
C6 0.013 0.011 -0.021
O7 0.059 0.027 0.032
O8 0.009 -0.035 -0.056
C9 -0.002 -0.001 0.038
O10 0.013 -0.023 -0.023
H11 -0.021 0.072 0.056
H12 -0.040 0.006 -0.074
H13 0.036 -0.053 0.000
H14 0.006 0.061 0.027
H15 0.075 -0.012 -0.016
H16 0.047 0.011 -0.087
H17 0.045 -0.002 -0.004
H18 -0.038 -0.007 -0.031
H19 -0.037 -0.028 0.052
H20 -0.027 -0.004 -0.035
H21 0.009 0.079 0.031

Forces:
C1 3.515 1.027 0.664
C2 -1.477 -2.888 0.953
O3 0.449 1.674 -0.760
N4 -1.463 2.175 -0.264
C5 2.881 -1.665 -0.115
C6 -0.166 -0.474 1.201
O7 -0.280 -0.249 -2.327
O8 -2.226 -0.279 0.765
C9 0.066 -0.752 -1.180
O10 -0.352 3.613 2.360
H11 -0.993 -0.388 -1.895
H12 0.201 -0.390 0.109
H13 -1.206 0.696 1.090
H14 0.623 -1.832 0.224
H15 -1.979 0.815 -1.193
H16 -0.757 0.966 1.087
H17 0.322 -0.435 1.720
H18 2.239 0.505 -0.698
H19 0.371 0.429 -0.807
H20 0.173 0.694 1.096
H21 0.059 -3.241 -2.030

Work:
C1 0.078
C2 0.068
O3 0.028
N4 0.022
C5 0.009
C6 0.016
O7 0.049
O8 0.027
C9 0.022
O10 0.071
H11 0.057
H12 0.009
H13 0.040
H14 0.051
H15 0.070
H16 0.060
H17 -0.004
H18 0.033
H19 0.034
H20 0.023
H21 0.159

Sum of the work: 0.922 eV. Energy above the relaxed shape: 0.953 eV

## C#C[C@H](N[S@](C)=O)C(=O)O

Positions:
C1 -0.388 3.057 1.544
C2 -0.008 1.953 0.876
C3 0.464 0.879 0.046
N4 -0.692 -0.074 -0.228
S5 -0.494 -0.920 -1.645
C6 -1.871 -1.917 -1.329
O7 0.651 -1.785 -1.415
C8 1.552 0.217 0.931
O9 1.363 -0.781 1.643
O10 2.624 0.638 0.803
H11 -0.690 3.817 2.057
H12 0.819 1.277 -0.890
H13 -0.841 -0.772 0.637
H14 -1.914 -2.481 -2.326
H15 -2.816 -1.328 -1.429
H16 -1.730 -2.380 -0.394
H17 3.318 0.336 1.289

Displacements:
C1 -0.013 0.049 0.048
C2 0.002 -0.107 0.026
C3 0.012 -0.013 -0.049
N4 -0.049 -0.040 -0.055
S5 -0.091 -0.036 -0.032
C6 -0.013 -0.013 0.062
O7 -0.102 0.003 0.109
C8 -0.003 0.013 0.029
O9 0.010 -0.064 0.000
O10 -0.121 -0.142 0.097
H11 0.015 -0.028 -0.002
H12 -0.056 0.051 -0.036
H13 -0.096 -0.106 0.017
H14 -0.032 0.108 -0.091
H15 -0.071 -0.050 -0.053
H16 0.016 0.086 0.072
H17 -0.062 0.023 0.024

Forces:
C1 4.324 -11.828 -7.468
C2 -3.253 8.880 4.907
C3 -1.387 -1.769 1.126
N4 0.227 0.140 2.641
S5 0.593 0.961 0.887
C6 -2.250 0.549 -3.780
O7 1.123 -0.885 -0.752
C8 -9.490 -7.727 1.794
O9 -1.401 1.307 -0.551
O10 8.460 8.086 -4.718
H11 -1.615 4.027 2.815
H12 0.428 -0.119 -0.324
H13 0.828 2.023 -2.311
H14 0.169 -0.378 1.956
H15 0.780 -0.198 0.649
H16 -0.024 -1.176 0.709
H17 2.487 -1.893 2.418

Work:
C1 0.497
C2 0.415
C3 0.024
N4 0.081
S5 0.058
C6 0.106
O7 0.100
C8 0.010
O9 0.049
O10 1.315
H11 0.071
H12 0.009
H13 0.167
H14 0.112
H15 0.040
H16 0.025
H17 0.070

Sum of the work: 3.149 eV. Energy above the relaxed shape: 3.074 eV

## CO/C(C[Si](C)(C)C)=N\C[S@](C)=O

Positions:
C1 2.939 -0.279 -0.871
O2 1.666 -0.526 -1.451
C3 0.645 0.340 -1.245
C4 0.771 1.389 -0.196
Si5 0.150 0.815 1.510
C6 0.527 2.215 2.689
C7 0.997 -0.754 2.056
C8 -1.683 0.511 1.410
N9 -0.438 0.231 -1.916
C10 -0.557 -0.902 -2.782
S11 -1.389 -2.263 -1.873
C12 -2.981 -1.442 -1.723
O13 -0.803 -2.291 -0.507
H14 2.888 -0.260 0.215
H15 3.565 -1.107 -1.186
H16 3.450 0.841 -1.314
H17 0.121 2.215 -0.485
H18 1.785 1.773 -0.109
H19 0.191 1.970 3.698
H20 0.023 3.135 2.386
H21 1.598 2.421 2.737
H22 0.877 -1.528 1.296
H23 2.057 -0.616 2.271
H24 0.523 -1.117 2.970
H25 -2.106 0.407 2.411
H26 -2.205 1.323 0.902
H27 -1.860 -0.415 0.864
H28 0.387 -1.322 -3.128
H29 -1.200 -0.677 -3.633
H30 -3.579 -2.049 -1.050
H31 -3.448 -1.401 -2.706
H32 -2.826 -0.445 -1.318

Displacements:
C1 0.000 0.000 0.000
O2 0.000 0.000 0.000
C3 0.000 0.000 0.000
C4 0.000 0.000 0.000
Si5 0.000 0.000 0.000
C6 0.000 0.000 0.000
C7 0.000 0.000 0.000
C8 0.000 0.000 0.000
N9 0.000 0.000 0.000
C10 0.000 0.000 0.000
S11 0.000 0.000 0.000
C12 0.000 0.000 0.000
O13 0.000 0.000 0.000
H14 0.000 0.000 0.000
H15 0.000 0.000 0.000
H16 0.085 0.187 -0.074
H17 0.000 0.000 0.000
H18 0.000 0.000 0.000
H19 0.000 0.000 0.000
H20 0.000 0.000 0.000
H21 0.000 0.000 0.000
H22 0.000 0.000 0.000
H23 0.000 0.000 0.000
H24 0.000 0.000 0.000
H25 0.000 0.000 0.000
H26 0.000 0.000 0.000
H27 0.000 0.000 0.000
H28 0.000 0.000 0.000
H29 0.000 0.000 0.000
H30 0.000 0.000 0.000
H31 0.000 0.000 0.000
H32 0.000 0.000 0.000

Forces:
C1 1.048 2.842 -1.268
O2 0.366 0.090 0.082
C3 -0.088 0.087 0.045
C4 -0.028 -0.001 -0.009
Si5 -0.010 -0.007 -0.004
C6 0.004 0.035 -0.019
C7 -0.014 0.001 -0.020
C8 -0.006 -0.003 0.000
N9 0.041 0.000 0.020
C10 -0.008 -0.006 -0.020
S11 -0.015 -0.004 0.006
C12 0.020 -0.003 -0.024
O13 0.010 0.004 -0.010
H14 0.037 0.211 -0.071
H15 0.074 0.146 -0.107
H16 -1.455 -3.340 1.339
H17 0.001 -0.012 0.001
H18 0.009 -0.008 -0.005
H19 -0.006 -0.004 0.014
H20 0.008 -0.020 0.006
H21 -0.001 -0.005 0.001
H22 0.000 0.000 0.003
H23 0.015 0.003 0.005
H24 0.004 -0.002 0.008
H25 0.002 -0.004 -0.003
H26 0.003 0.005 0.001
H27 0.001 0.000 0.001
H28 0.001 -0.007 -0.001
H29 0.004 -0.004 0.002
H30 -0.012 -0.013 0.011
H31 -0.003 0.003 0.002
H32 0.001 0.014 0.009

Work:
C1 0.000
O2 0.000
C3 0.000
C4 0.000
Si5 0.000
C6 0.000
C7 0.000
C8 0.000
N9 0.000
C10 0.000
S11 0.000
C12 0.000
O13 0.000
H14 0.000
H15 0.000
H16 0.424
H17 0.000
H18 0.000
H19 0.000
H20 0.000
H21 0.000
H22 0.000
H23 0.000
H24 0.000
H25 0.000
H26 0.000
H27 0.000
H28 0.000
H29 0.000
H30 0.000
H31 0.000
H32 0.000

Sum of the work: 0.424 eV. Energy above the relaxed shape: 0.522 eV

## C=C(C)CC(=O)O/N=C\[Si](C)(C)C

Positions:
C1 0.503 2.770 -0.565
C2 -0.131 2.517 0.592
C3 -1.651 2.601 0.748
C4 0.640 2.177 1.871
C5 0.177 0.868 2.417
O6 -0.149 0.698 3.578
O7 0.228 -0.121 1.505
N8 -0.135 -1.404 2.002
C9 -0.122 -2.206 1.009
Si10 0.196 -1.883 -0.840
C11 -1.131 -0.748 -1.448
C12 0.079 -3.483 -1.638
C13 1.851 -1.128 -1.111
H14 -0.080 3.041 -1.506
H15 1.546 2.608 -0.731
H16 -1.882 3.362 1.516
H17 -2.105 2.839 -0.150
H18 -2.016 1.668 1.072
H19 1.726 2.076 1.574
H20 0.494 2.896 2.609
H21 -0.398 -3.234 1.355
H22 -2.138 -1.176 -1.319
H23 -1.049 -0.574 -2.562
H24 -1.129 0.229 -0.987
H25 0.194 -3.424 -2.760
H26 0.874 -4.217 -1.296
H27 -0.872 -4.003 -1.519
H28 2.621 -1.709 -0.641
H29 2.080 -1.003 -2.137
H30 1.948 -0.096 -0.673

Displacements:
C1 0.041 0.016 0.015
C2 0.014 -0.009 0.007
C3 -0.020 -0.009 -0.007
C4 0.004 0.005 0.048
C5 -0.019 0.005 -0.025
O6 -0.006 -0.003 0.003
O7 -0.019 -0.009 0.020
N8 -0.034 0.003 0.017
C9 0.007 0.016 0.009
Si10 0.023 -0.017 0.000
C11 0.036 -0.014 0.018
C12 0.008 0.046 0.041
C13 -0.011 -0.008 -0.025
H14 0.024 0.020 -0.044
H15 0.010 -0.074 -0.052
H16 0.009 0.021 -0.007
H17 0.015 -0.053 0.025
H18 0.022 0.018 -0.009
H19 0.027 -0.021 -0.014
H20 -0.010 -0.034 0.016
H21 -0.019 -0.009 0.012
H22 0.020 -0.021 -0.029
H23 0.005 0.005 -0.021
H24 -0.020 -0.007 -0.012
H25 -0.019 0.003 -0.004
H26 0.035 -0.008 0.012
H27 0.028 -0.005 -0.004
H28 -0.018 0.021 -0.015
H29 -0.004 0.038 0.015
H30 0.042 0.025 -0.022

Forces:
C1 -1.757 -0.017 -1.117
C2 -0.099 0.452 -0.065
C3 2.282 0.981 1.540
C4 0.910 -1.345 -2.990
C5 -0.195 -0.619 2.665
O6 0.195 0.291 -1.331
O7 0.142 0.416 -0.689
N8 0.015 -0.024 -0.015
C9 -0.308 -1.216 0.273
Si10 -0.229 1.387 0.780
C11 -0.795 -0.010 -1.477
C12 0.789 -2.455 -1.672
C13 0.126 1.492 1.296
H14 0.714 -0.374 1.442
H15 0.563 0.125 0.263
H16 -0.081 -0.387 -0.362
H17 -0.891 0.612 -1.768
H18 -0.548 -1.169 0.558
H19 -1.053 0.194 0.592
H20 -0.097 1.192 1.219
H21 0.247 0.819 -0.305
H22 0.291 0.051 0.110
H23 0.122 -0.218 1.041
H24 0.146 0.208 0.244
H25 0.065 0.156 1.065
H26 -0.783 0.860 -0.295
H27 -0.101 0.129 0.276
H28 0.503 -0.421 0.124
H29 0.205 -0.139 -1.159
H30 -0.378 -0.968 -0.242

Work:
C1 0.045
C2 0.003
C3 0.033
C4 0.073
C5 0.033
O6 0.003
O7 0.010
N8 0.000
C9 0.010
Si10 0.014
C11 0.028
C12 0.088
C13 0.023
H14 0.027
H15 0.009
H16 0.003
H17 0.045
H18 0.019
H19 0.020
H20 0.010
H21 0.008
H22 -0.001
H23 0.011
H24 0.004
H25 0.003
H26 0.019
H27 0.002
H28 0.010
H29 0.012
H30 0.017

Sum of the work: 0.580 eV. Energy above the relaxed shape: 0.581 eV